# Reaction enthalpies from bond strengths, computed (isolated molecules, 298.15 K, bond dissociation enthalpies in kJ/mol, from a machine-learned potential, ±2 kJ/mol)

Cc1nccc(NO)n1 + hydrogen chloride (Cl) -> ONc1ccnc(Cl)n1 + methane (C)
Broken: C-C in Cc1nccc(NO)n1 429.1, Cl-H in hydrogen chloride (Cl) 431.1
Formed: C-Cl in ONc1ccnc(Cl)n1 391.5, C-H in methane (C) 438.0
ΔH = 860.2 - 829.5 = 30.7 kJ/mol

Cc1nccn1C(C)C + hydrogen sulfide (S) -> CC(C)S + Cc1ncc[nH]1
Broken: C-N in Cc1nccn1C(C)C 327.2, S-H in hydrogen sulfide (S) 380.5
Formed: C-S in CC(C)S 308.3, N-H in Cc1ncc[nH]1 389.6
ΔH = 707.7 - 697.9 = 9.8 kJ/mol

Cc1ncnc(Br)n1 + hydrogen fluoride (F) -> Fc1ncnc(Br)n1 + methane (C)
Broken: C-C in Cc1ncnc(Br)n1 436.4, F-H in hydrogen fluoride (F) 570.3
Formed: C-F in Fc1ncnc(Br)n1 540.6, C-H in methane (C) 438.0
ΔH = 1006.7 - 978.6 = 28.1 kJ/mol